**Computed electron affinities of radicals (gas phase, 298.15 K, machine-learned potential, ±0.4 kcal/mol)**

| radical | anion | electron affinity (kcal/mol) |
| --- | --- | --- |
| [O]C=S | [O-]C=S | 70.1 |